# Heats of reaction, computed (gas phase, 298.15 K, ±0.6 to 1.2 kcal/mol)

reaction	type	reaction enthalpy (kcal/mol)
CCCc1nc(F)no1 + chlorine (ClCl) -> CCC(Cl)c1nc(F)no1 + hydrogen chloride (Cl)	chlorination of a saturated carbon	-25.7
CCCc1nn[nH]n1 + methane (C) -> ethane (CC) + CCc1nn[nH]n1	exchange of groups with methane	2.9
CCCn1ncnn1 + chlorine (ClCl) -> CCC(Cl)n1ncnn1 + hydrogen chloride (Cl)	chlorination of a saturated carbon	-26.9
CCN(C(=O)C(SC)SC1CCCO1)c1nc[nH]n1 + methane (C) -> CCN(C=O)c1nc[nH]n1 + CSC(C)SC1CCCO1	exchange of groups with methane	4.4
CCN(C(=O)COC(F)(F)F)C1CC(F)N1P(C)C + chlorine (ClCl) -> CCN(C(=O)COC(F)(F)F)C1(Cl)CC(F)N1P(C)C + hydrogen chloride (Cl)	chlorination of a saturated carbon	-28.9
CCN(C(=O)OC)C1(SC)CC(C#N)CCN1C + methane (C) -> ethane (CC) + COC(=O)N(C)C1(SC)CC(C#N)CCN1C	exchange of groups with methane	3.3
CCN(C)C(CCl)c1sc(F)c(C(=O)OC)c1CS(C)(=O)=O + chlorine (ClCl) -> CCN(C)C(c1sc(F)c(C(=O)OC)c1CS(C)(=O)=O)C(Cl)Cl + hydrogen chloride (Cl)	chlorination of a saturated carbon	-23.2
CCN(C)C1CCCC1 + methane (C) -> ethane (CC) + dimethylaminocyclopentane (CN(C)C1CCCC1)	exchange of groups with methane	2.9
CCN(C)c1cc(S(N)(=O)=O)nc(C(F)(F)CC(CCO)=NO)n1 -> C=CC(CC(F)(F)c1nc(N(C)CC)cc(S(N)(=O)=O)n1)=NO + water (O)	loss of water	14.8
CCN(C)c1ccc(S(=O)(=O)C2(F)CC3CCCNC3C2)c(N)c1 + chlorine (ClCl) -> CCN(C)c1cc(N)c(S(=O)(=O)C2(F)CC3CCCNC3C2)c(Cl)c1 + hydrogen chloride (Cl)	chlorination of the aromatic ring	-17.9
CCN(C)c1cnsc1 + nitric acid (O[N+](=O)[O-]) -> CCN(C)c1csnc1[N+](=O)[O-] + water (O)	nitration of the aromatic ring with nitric acid	-24.1
CCN(C)c1nc(S(=O)(=O)N[Si](C)(C)C)ns1 + chlorine (ClCl) -> CC(Cl)N(C)c1nc(S(=O)(=O)N[Si](C)(C)C)ns1 + hydrogen chloride (Cl)	chlorination of a saturated carbon	-30.3